# Calculated enthalpies of homolysis of CC1NCNCC1C#N (isolated molecules, 298.15 K, machine-learned potential, ±2 kJ/mol)

{"bond": "C-C", "radicals_formed": "[CH3] + N#CC1[CH]NCNC1", "enthalpy_of_homolysis_kj_per_mol": 353.8}
{"bond": "C-H", "radicals_formed": "C[C]1NCNCC1C#N + [H]", "enthalpy_of_homolysis_kj_per_mol": 382.9}
{"bond": "C-H", "radicals_formed": "CC1NCNC[C]1C#N + [H]", "enthalpy_of_homolysis_kj_per_mol": 386.0}
{"bond": "C-H", "radicals_formed": "CC1NCN[CH]C1C#N + [H]", "enthalpy_of_homolysis_kj_per_mol": 387.9}
{"bond": "C-H", "radicals_formed": "CC1N[CH]NCC1C#N + [H]", "enthalpy_of_homolysis_kj_per_mol": 388.1}
{"bond": "N-H", "radicals_formed": "CC1NC[N]CC1C#N + [H]", "enthalpy_of_homolysis_kj_per_mol": 406.9}
{"bond": "N-H", "radicals_formed": "CC1[N]CNCC1C#N + [H]", "enthalpy_of_homolysis_kj_per_mol": 407.2}
{"bond": "C-H", "radicals_formed": "[CH2]C1NCNCC1C#N + [H]", "enthalpy_of_homolysis_kj_per_mol": 425.3}
{"bond": "C-C", "radicals_formed": "CC1[CH]CNCN1 + [C]#N", "enthalpy_of_homolysis_kj_per_mol": 510.4}